Vibrations, computed (isolated molecules, harmonic):

**CC(=O)CNC(=O)CCO, C6H11NO3**

Vibrational wavenumbers, cm⁻¹: 45, 75, 85, 116, 123, 168, 218, 274, 311, 364, 421, 454, 474, 516, 606, 661, 696, 753, 807, 834, 887, 929, 960, 989, 1062, 1083, 1102, 1148, 1196, 1214, 1238, 1285, 1302, 1360, 1385, 1404, 1409, 1449, 1455, 1473, 1484, 1485, 1514, 1548, 1754, 1778, 3041, 3045, 3063, 3064, 3109, 3115, 3122, 3133, 3169, 3605, 3712
Zero-point energy: 4.778 eV
Entropy at 298.15 K (vibrations below 60 cm^-1 counted as 60): 432.1 J/(mol K)
Rotational constants (GHz): 2.148, 0.943, 0.787

**FC(F)(F)O[C@H]1NCC[C@H]2CO[C@@H]3CCCCSC[C@@]231, C13H20F3NO2S**

Vibrational wavenumbers, cm⁻¹: 40, 59, 69, 99, 114, 128, 147, 174, 197, 218, 236, 248, 264, 276, 317, 326, 347, 354, 414, 416, 452, 464, 484, 489, 507, 531, 544, 613, 628, 656, 665, 682, 688, 728, 748, 777, 809, 835, 868, 887, 901, 910, 922, 940, 977, 986, 992, 1009, 1038, 1053, 1057, 1081, 1092, 1108, 1128, 1141, 1153, 1169, 1172, 1183, 1190, 1197, 1219, 1226, 1242, 1261, 1267, 1271, 1283, 1294, 1310, 1312, 1319, 1332, 1348, 1354, 1366, 1381, 1383, 1402, 1405, 1414, 1434, 1440, 1452, 1458, 1479, 1492, 1495, 1502, 1503, 1513, 1519, 1522, 2956, 2978, 2990, 2999, 3021, 3039, 3040, 3053, 3056, 3056, 3070, 3076, 3092, 3093, 3106, 3106, 3121, 3129, 3130, 3559
Zero-point energy: 9.098 eV
Entropy at 298.15 K (vibrations below 60 cm^-1 counted as 60): 556.5 J/(mol K)
Rotational constants (GHz): 0.367, 0.326, 0.242

**FC(F)(F)O[C@H]1NCC[C@@H]2CO[C@@H]3CCCCSC[C@]231, C13H20F3NO2S**

Vibrational wavenumbers, cm⁻¹: 24, 48, 66, 93, 122, 150, 159, 183, 195, 204, 218, 232, 251, 274, 286, 336, 341, 373, 399, 410, 435, 458, 465, 497, 532, 556, 587, 623, 634, 650, 660, 674, 701, 715, 762, 798, 801, 834, 854, 872, 880, 890, 913, 938, 976, 981, 992, 995, 1017, 1024, 1052, 1070, 1090, 1109, 1129, 1150, 1158, 1167, 1176, 1180, 1202, 1205, 1225, 1232, 1250, 1258, 1275, 1286, 1292, 1306, 1319, 1323, 1337, 1346, 1349, 1363, 1377, 1382, 1394, 1400, 1412, 1413, 1424, 1433, 1443, 1467, 1471, 1489, 1494, 1500, 1507, 1515, 1520, 1532, 2992, 3012, 3023, 3027, 3032, 3036, 3046, 3051, 3054, 3056, 3070, 3076, 3085, 3090, 3096, 3096, 3105, 3111, 3119, 3574
Zero-point energy: 9.103 eV
Entropy at 298.15 K (vibrations below 60 cm^-1 counted as 60): 557.8 J/(mol K)
Rotational constants (GHz): 0.520, 0.239, 0.201

**CCNC(=O)CC(N)=O, C5H10N2O2**

Vibrational wavenumbers, cm⁻¹: 33, 48, 74, 107, 196, 244, 311, 350, 389, 444, 450, 459, 534, 587, 650, 705, 742, 811, 885, 925, 958, 968, 1094, 1123, 1140, 1176, 1196, 1261, 1334, 1357, 1380, 1399, 1420, 1465, 1486, 1501, 1512, 1567, 1622, 1725, 1769, 3046, 3067, 3073, 3117, 3130, 3142, 3143, 3537, 3661, 3705
Zero-point energy: 4.341 eV
Entropy at 298.15 K (vibrations below 60 cm^-1 counted as 60): 415.0 J/(mol K)
Rotational constants (GHz): 3.305, 0.826, 0.793

**COC(=O)/C=C\N(C)CC=O, C7H11NO3**

Vibrational wavenumbers, cm⁻¹: 20, 40, 76, 126, 149, 155, 160, 178, 187, 276, 317, 320, 375, 422, 464, 636, 719, 728, 743, 782, 812, 843, 905, 984, 994, 1046, 1078, 1116, 1150, 1185, 1203, 1218, 1228, 1277, 1349, 1384, 1404, 1442, 1457, 1462, 1473, 1496, 1497, 1509, 1516, 1536, 1670, 1736, 1788, 2928, 3030, 3036, 3061, 3093, 3102, 3140, 3144, 3169, 3173, 3217
Zero-point energy: 4.880 eV
Entropy at 298.15 K (vibrations below 60 cm^-1 counted as 60): 458.4 J/(mol K)
Rotational constants (GHz): 2.065, 0.624, 0.562

**CC(=O)O[C@H](O)/C=C\O, C5H8O4**

Vibrational wavenumbers, cm⁻¹: 29, 52, 107, 122, 172, 272, 308, 371, 444, 460, 563, 583, 620, 681, 705, 747, 822, 914, 946, 973, 986, 1037, 1060, 1077, 1188, 1263, 1291, 1299, 1391, 1403, 1421, 1463, 1479, 1487, 1500, 1728, 1772, 3058, 3068, 3144, 3184, 3200, 3221, 3709, 3762
Zero-point energy: 3.662 eV
Entropy at 298.15 K (vibrations below 60 cm^-1 counted as 60): 403.5 J/(mol K)
Rotational constants (GHz): 4.188, 0.857, 0.780